**Computed conformers of S/C=C\c1cccc(Cc2ccccc2)c1 (isolated molecules, atoms numbered as in the SMILES, hydrogens last, from a machine-learned potential, ±0.1 kcal/mol)**

{"conformer": "1", "shape": "H17-S1-C2-C3 6°; C2-C3-C4-C5 -140°; C7-C8-C9-C10 137°; C8-C9-C10-C11 111°", "relative_energy_kcal_per_mol": 0.00}
{"conformer": "2", "shape": "H17-S1-C2-C3 -7°; C2-C3-C4-C5 138°; C7-C8-C9-C10 -124°; C8-C9-C10-C11 68°", "relative_energy_kcal_per_mol": 0.07}
{"conformer": "3", "shape": "H17-S1-C2-C3 -8°; C2-C3-C4-C5 -46°; C7-C8-C9-C10 -120°; C8-C9-C10-C11 -112°", "relative_energy_kcal_per_mol": 1.18}
{"conformer": "4", "shape": "H17-S1-C2-C3 -7°; C2-C3-C4-C5 135°; C7-C8-C9-C10 -41°; C8-C9-C10-C11 107°", "relative_energy_kcal_per_mol": 1.20}
{"conformer": "5", "shape": "H17-S1-C2-C3 9°; C2-C3-C4-C5 46°; C7-C8-C9-C10 -122°; C8-C9-C10-C11 59°", "relative_energy_kcal_per_mol": 1.22}